# Reaction enthalpies from bond strengths (calculated, isolated molecules, 298.15 K, bond dissociation enthalpies in kcal/mol, ±0.5 kcal/mol)

CS(=O)c1cc[nH]n1 + hydrogen chloride (Cl) → O=S(CCl)c1cc[nH]n1 + hydrogen ([H][H]); broken C-H in CS(=O)c1cc[nH]n1 102.6, Cl-H in hydrogen chloride (Cl) 103.0; formed C-Cl in O=S(CCl)c1cc[nH]n1 81.8, H-H in hydrogen ([H][H]) 104.1; ΔH 205.6 - 185.9 = 19.7 kcal/mol

CSc1cc(C#N)n[nH]1 + ammonia (N) → N#CN + CSc1ccn[nH]1; broken C-C in CSc1cc(C#N)n[nH]1 135.6, N-H in ammonia (N) 107.2; formed C-N in N#CN 116.9, C-H in CSc1ccn[nH]1 116.0; ΔH 242.8 - 232.9 = 9.9 kcal/mol

CSc1cc(C(N)=O)n[nH]1 + chlorine (ClCl) → hydrogen chloride (Cl) + NC(=O)c1cc(SCCl)[nH]n1; broken H-C in CSc1cc(C(N)=O)n[nH]1 95.2, Cl-Cl in chlorine (ClCl) 57.8; formed H-Cl in hydrogen chloride (Cl) 103.0, C-Cl in NC(=O)c1cc(SCCl)[nH]n1 77.8; ΔH 153.0 - 180.8 = -27.8 kcal/mol